Calculated reaction enthalpies from bond strengths (gas phase, 298.15 K, bond dissociation enthalpies in kJ/mol, ±2 kJ/mol)

C=CCC(=O)C(=O)O + hydrogen peroxide (OO) -> water (O) + C=C(O)CC(=O)C(=O)O; broken H-C in C=CCC(=O)C(=O)O 457, O-O in hydrogen peroxide (OO) 210; formed H-O in water (O) 496, C-O in C=C(O)CC(=O)C(=O)O 465; ΔH 667 - 961 = -294 kJ/mol